## Calculated acidities (gas phase, 298.15 K, from a machine-learned potential, ±0.5 kcal/mol)

### CS(=O)C1=CCCC1[N+](=O)[O-]

| ion formed | atom | deprotonation enthalpy (kcal/mol) |
| --- | --- | --- |
| CS(=O)C1=CCC[C-]1[N+](=O)[O-] | C | 336.3 |
| [CH2-]S(=O)C1=CCCC1[N+](=O)[O-] | C | 364.5 |

### CSc1cccc(C=CCOC(C)=O)c1

| ion formed | atom | deprotonation enthalpy (kcal/mol) |
| --- | --- | --- |
| [CH2-]C(=O)OCC=Cc1cccc(SC)c1 | C | 363.5 |

### O=C1OCCC1F

| ion formed | atom | deprotonation enthalpy (kcal/mol) |
| --- | --- | --- |
| O=C1OCC[C-]1F | C | 367.7 |